Computed forces (±0.00018 hartree/bohr), one bond to hydrogen stretched or pressed. Atoms in the order of the SMILES, hydrogens last

| molecule | bond | relaxed length (bohr) | length (bohr) | force on H, away from its neighbour (hartree/bohr) | energy above the relaxed shape (hartree) |
| --- | --- | --- | --- | --- | --- |
| C=C[C@@H](CC#N)O/C=C/C(=C)C | C1–H13 | 2.040 | 1.794 | 0.1318 | 0.0143 |
| CCC(=O)/C=C/[C@@H](O)C(C)(C)C | C1–H15 | 2.057 | 2.261 | -0.0515 | 0.0058 |